**Electron affinities of radicals, calculated (gas phase, 298.15 K, machine-learned potential, ±3 kJ/mol)**

radical,anion,electron affinity (kJ/mol)
c1ccc(CC2[N]C2Oc2ccccc2)cc1,c1ccc(CC2[N-]C2Oc2ccccc2)cc1,193.4